# Bond dissociation enthalpy by substituent, computed (isolated molecules, 298.15 K, from a machine-learned potential, ±3 kJ/mol)

substituent	molecule	product	bond dissociation enthalpy (kJ/mol)
hydroxy	O=C(NCO)OCc1ccccc1	O=C(N[CH]O)OCc1ccccc1 + [H]	395
dimethylamino	CN(C)CNC(=O)OCc1ccccc1	CN(C)[CH]NC(=O)OCc1ccccc1 + [H]	396
formyl	O=CCNC(=O)OCc1ccccc1	O=C[CH]NC(=O)OCc1ccccc1 + [H]	332
methylsulfonyl	CS(=O)(=O)CNC(=O)OCc1ccccc1	CS(=O)(=O)[CH]NC(=O)OCc1ccccc1 + [H]	396
nitro	O=C(NC[N+](=O)[O-])OCc1ccccc1	O=C(N[CH][N+](=O)[O-])OCc1ccccc1 + [H]	373

substituent	molecule	product	bond dissociation enthalpy (kJ/mol)
tert-butyl	CC(C)(C)C1CCN(Cc2ccccc2)CC1	CC(C)(C)C1[CH]CN(Cc2ccccc2)CC1 + [H]	417
dimethylamino	CN(C)C1CCN(Cc2ccccc2)CC1	CN(C)C1[CH]CN(Cc2ccccc2)CC1 + [H]	419
mercapto	SC1CCN(Cc2ccccc2)CC1	SC1[CH]CN(Cc2ccccc2)CC1 + [H]	426
methyl	CC1CCN(Cc2ccccc2)CC1	CC1[CH]CN(Cc2ccccc2)CC1 + [H]	421
hydroxy	OC1CCN(Cc2ccccc2)CC1	OC1[CH]CN(Cc2ccccc2)CC1 + [H]	425